**Bird cut from silicon, H40Si31, heated, 1.5 ps at each temperature, computed**

temperature (K): 300, 700, 1100, 1600, 2200
bonds left from before heating: 100%, 100%, 100%, 100%, 100%
pieces: 1, 1, 1, 1, 1
outcome: holds its shape, holds its shape, holds its shape, holds its shape, holds its shape

**Cactus cut from calcium oxide, Ca14O14, heated, 1.5 ps at each temperature**

temperature (K),bonds left from before heating,pieces,outcome
300,100%,1,bends but holds
700,96%,1,bends but holds
1100,88%,1,bends but holds
1600,88%,1,bends but holds
2200,69%,1,loses its order

Relaxed (Å):
O (-2.83, 1.19, 7.19); Ca (-3.94, 1.34, 9.16); O (-3.90, 1.18, 11.19); O (-2.10, 1.35, 1.34); Ca (-2.03, 0.22, 3.26); O (-1.96, -1.33, 4.80); Ca (-2.16, -1.00, 6.91); O (-2.33, -0.22, 9.06); Ca (-2.34, -0.17, 11.39); Ca (-0.25, 0.52, 0.67); O (0.08, -0.44, 2.62); Ca (0.24, -1.29, 4.72); O (-0.01, -0.46, 6.83); Ca (-0.06, 0.43, 9.09); O (-0.18, -0.03, 11.35); O (0.73, 2.30, 1.39); Ca (-1.13, 3.07, 2.13); O (-0.80, 2.08, 4.10); Ca (-0.79, 1.89, 6.33); O (0.74, 2.08, 7.79); Ca (1.21, 1.36, 3.31); O (2.33, 0.03, 4.79); Ca (2.08, 0.47, 7.13); O (2.24, -0.35, 9.40); Ca (1.82, -0.45, 11.49); Ca (4.29, -0.55, 5.04); O (4.34, -0.47, 7.06); Ca (4.23, -0.97, 9.10)